Calculated vibrations (isolated molecules, harmonic):

C#C[C@H]1CCCC[C@H](O[C@@]2([C@H](CO)C(F)(F)F)CCCS2)C1, C16H23F3O2S:

Vibrational wavenumbers, cm⁻¹: 25, 28, 42, 57, 73, 76, 99, 102, 123, 143, 155, 176, 184, 211, 230, 242, 251, 269, 279, 298, 311, 314, 343, 377, 387, 423, 452, 475, 496, 503, 510, 518, 522, 538, 559, 613, 637, 643, 646, 669, 708, 766, 794, 798, 835, 844, 849, 872, 890, 903, 929, 944, 968, 974, 993, 1006, 1014, 1033, 1040, 1052, 1059, 1065, 1098, 1103, 1115, 1141, 1142, 1162, 1171, 1188, 1197, 1206, 1220, 1226, 1253, 1267, 1272, 1275, 1297, 1306, 1308, 1310, 1315, 1329, 1345, 1349, 1365, 1378, 1378, 1383, 1389, 1400, 1401, 1407, 1416, 1472, 1481, 1489, 1490, 1493, 1494, 1504, 1506, 1507, 1546, 2170, 3019, 3021, 3026, 3031, 3032, 3035, 3039, 3046, 3050, 3054, 3058, 3068, 3069, 3076, 3079, 3084, 3094, 3100, 3113, 3126, 3137, 3464, 3779
Zero-point energy: 982 kJ/mol
Entropy at 298.15 K (vibrations below 60 cm^-1 counted as 60): 646.3 J/(mol K)
Rotational constants (GHz): 0.337, 0.213, 0.182

COC(=O)c1cc([N+](=O)[O-])on1, C5H4N2O5:

Vibrational wavenumbers, cm⁻¹: 41, 58, 100, 106, 152, 172, 218, 294, 301, 330, 480, 498, 557, 600, 632, 762, 795, 817, 832, 868, 960, 976, 1006, 1030, 1098, 1186, 1216, 1256, 1324, 1386, 1468, 1473, 1499, 1506, 1518, 1605, 1638, 1792, 3073, 3158, 3194, 3309
Zero-point energy: 271 kJ/mol
Entropy at 298.15 K (vibrations below 60 cm^-1 counted as 60): 432.4 J/(mol K)
Rotational constants (GHz): 3.273, 0.450, 0.397

N#Cc1ccc([C@@H]2[C@H]3CCC[C@H]32)cc1, C13H13N:

Vibrational wavenumbers, cm⁻¹: 44, 66, 92, 147, 165, 224, 260, 269, 316, 358, 409, 480, 488, 551, 560, 622, 632, 655, 736, 737, 818, 827, 844, 850, 870, 882, 909, 912, 972, 974, 986, 987, 1031, 1031, 1039, 1082, 1088, 1106, 1131, 1187, 1192, 1201, 1214, 1226, 1242, 1267, 1289, 1318, 1323, 1339, 1342, 1364, 1365, 1428, 1470, 1496, 1500, 1520, 1552, 1608, 1661, 2279, 3044, 3045, 3065, 3091, 3092, 3118, 3156, 3173, 3181, 3184, 3187, 3208, 3209
Zero-point energy: 594 kJ/mol
Entropy at 298.15 K (vibrations below 60 cm^-1 counted as 60): 444.3 J/(mol K)
Rotational constants (GHz): 2.772, 0.292, 0.284

C=C(C)CC(=O)C[C@H](O)OC, C8H14O3:

Vibrational wavenumbers, cm⁻¹: 51, 58, 60, 99, 118, 166, 189, 195, 230, 281, 294, 372, 381, 416, 449, 519, 560, 580, 674, 700, 733, 812, 851, 901, 938, 946, 971, 1000, 1026, 1051, 1067, 1108, 1140, 1155, 1186, 1206, 1243, 1246, 1272, 1322, 1361, 1395, 1406, 1417, 1448, 1468, 1472, 1476, 1489, 1492, 1497, 1506, 1523, 1707, 1757, 3014, 3018, 3022, 3027, 3050, 3084, 3087, 3099, 3112, 3130, 3142, 3150, 3233, 3690
Zero-point energy: 561 kJ/mol
Entropy at 298.15 K (vibrations below 60 cm^-1 counted as 60): 466.4 J/(mol K)
Rotational constants (GHz): 1.957, 0.630, 0.538

CN(C)CC(=O)/C=C(\O)CN, C7H14N2O2:

Vibrational wavenumbers, cm⁻¹: 42, 46, 77, 94, 141, 174, 219, 258, 262, 290, 317, 326, 379, 384, 405, 503, 521, 593, 678, 746, 827, 878, 888, 906, 949, 950, 962, 1002, 1071, 1080, 1117, 1123, 1157, 1174, 1188, 1208, 1267, 1303, 1315, 1370, 1382, 1385, 1412, 1445, 1462, 1471, 1482, 1484, 1493, 1505, 1508, 1519, 1649, 1671, 1689, 2948, 2953, 2965, 3056, 3056, 3079, 3081, 3118, 3126, 3128, 3193, 3237, 3503, 3588
Zero-point energy: 567 kJ/mol
Entropy at 298.15 K (vibrations below 60 cm^-1 counted as 60): 460.6 J/(mol K)
Rotational constants (GHz): 2.129, 0.510, 0.456